Calculated vibrations (isolated molecules, harmonic)

CC[C@H]1N[C@H]1CCO, C6H13NO:

Harmonic vibrations (cm^-1): 35, 81, 168, 204, 212, 252, 332, 374, 432, 504, 561, 636, 762, 789, 821, 882, 914, 941, 969, 1016, 1032, 1067, 1081, 1110, 1113, 1170, 1191, 1239, 1253, 1274, 1284, 1305, 1346, 1360, 1391, 1418, 1431, 1469, 1484, 1488, 1504, 1508, 1520, 1525, 2983, 3037, 3045, 3050, 3087, 3090, 3102, 3112, 3122, 3128, 3142, 3531, 3691
Zero-point energy: 499.8 kJ/mol
Entropy at 298.15 K (vibrations below 60 cm^-1 counted as 60): 385.6 J/(mol K)
Rotational constants (GHz): 3.473, 1.192, 1.107

CC[C@H]1N[C@@H]1CCO, C6H13NO:

Harmonic vibrations (cm^-1): 46, 98, 137, 192, 220, 246, 326, 367, 420, 471, 582, 664, 767, 795, 834, 877, 908, 930, 992, 1015, 1060, 1080, 1089, 1121, 1130, 1156, 1177, 1237, 1248, 1259, 1286, 1315, 1355, 1378, 1390, 1406, 1418, 1472, 1486, 1493, 1500, 1507, 1516, 1524, 2997, 3024, 3030, 3040, 3066, 3078, 3093, 3114, 3123, 3126, 3145, 3509, 3680
Zero-point energy: 499.6 kJ/mol
Entropy at 298.15 K (vibrations below 60 cm^-1 counted as 60): 386.4 J/(mol K)
Rotational constants (GHz): 4.401, 1.045, 0.969

CC[C@H]1N[C@H]1Cc1ccccc1, C11H15N:

Harmonic vibrations (cm^-1): 29, 43, 79, 89, 146, 220, 252, 262, 306, 399, 411, 456, 496, 514, 617, 629, 712, 755, 758, 819, 830, 844, 862, 902, 935, 949, 971, 989, 1005, 1009, 1018, 1042, 1051, 1069, 1100, 1118, 1159, 1171, 1183, 1199, 1232, 1244, 1272, 1274, 1311, 1323, 1338, 1349, 1366, 1413, 1429, 1476, 1486, 1488, 1494, 1507, 1517, 1532, 1632, 1653, 3037, 3040, 3048, 3091, 3105, 3112, 3119, 3123, 3132, 3167, 3178, 3188, 3195, 3206, 3526
Zero-point energy: 622.0 kJ/mol
Entropy at 298.15 K (vibrations below 60 cm^-1 counted as 60): 443.9 J/(mol K)
Rotational constants (GHz): 2.885, 0.405, 0.381

CC[C@H]1N[C@@H]1Cc1ccccc1, C11H15N:

Harmonic vibrations (cm^-1): 36, 58, 84, 99, 149, 203, 239, 292, 342, 372, 414, 441, 483, 506, 629, 637, 716, 760, 768, 788, 824, 863, 875, 907, 930, 935, 990, 992, 1007, 1019, 1036, 1050, 1056, 1082, 1103, 1127, 1158, 1173, 1184, 1199, 1228, 1234, 1252, 1284, 1303, 1336, 1345, 1352, 1363, 1393, 1415, 1487, 1491, 1496, 1500, 1507, 1517, 1533, 1632, 1654, 3033, 3034, 3041, 3077, 3080, 3107, 3117, 3127, 3133, 3168, 3170, 3187, 3196, 3208, 3483
Zero-point energy: 622.1 kJ/mol
Entropy at 298.15 K (vibrations below 60 cm^-1 counted as 60): 442.2 J/(mol K)
Rotational constants (GHz): 1.785, 0.538, 0.488